Bond dissociation enthalpy by substituent (computed, isolated molecules, 298.15 K, ±0.5 kcal/mol)

substituent: molecule | product | bond dissociation enthalpy (kcal/mol)
dimethylamino: CN(C)COC(=O)NCCN | CN(C)CO[C]=O + [NH]CCN | 98.9
mercapto: NCCNC(=O)OCS | [NH]CCN + O=[C]OCS | 103.5
acetoxy: CC(=O)OCOC(=O)NCCN | CC(=O)OCO[C]=O + [NH]CCN | 103.3
methylsulfonyl: CS(=O)(=O)COC(=O)NCCN | CS(=O)(=O)CO[C]=O + [NH]CCN | 104.6
acetyl: CC(=O)COC(=O)NCCN | CC(=O)CO[C]=O + [NH]CCN | 104.0
H: COC(=O)NCCN | CO[C]=O + [NH]CCN | 102.0
cyano: N#CCOC(=O)NCCN | N#CCO[C]=O + [NH]CCN | 105.2
formyl: NCCNC(=O)OCC=O | [NH]CCN + O=[C]OCC=O | 103.5
hydroxy: NCCNC(=O)OCO | [NH]CCN + O=[C]OCO | 104.2
methoxycarbonyl: COC(=O)COC(=O)NCCN | COC(=O)CO[C]=O + [NH]CCN | 104.5
carbamoyl: NCCNC(=O)OCC(N)=O | [NH]CCN + NC(=O)CO[C]=O | 103.7
methyl: CCOC(=O)NCCN | CCO[C]=O + [NH]CCN | 101.5
vinyl: C=CCOC(=O)NCCN | C=CCO[C]=O + [NH]CCN | 101.8
methylthio: CSCOC(=O)NCCN | CSCO[C]=O + [NH]CCN | 101.5
bromo: NCCNC(=O)OCBr | [NH]CCN + O=[C]OCBr | 102.0
amino: NCCNC(=O)OCN | [NH]CCN + NCO[C]=O | 100.6
phenyl: NCCNC(=O)OCc1ccccc1 | [NH]CCN + O=[C]OCc1ccccc1 | 101.9
cyclopropyl: NCCNC(=O)OCC1CC1 | [NH]CCN + O=[C]OCC1CC1 | 101.5
chloro: NCCNC(=O)OCCl | [NH]CCN + O=[C]OCCl | 102.1
isopropyl: CC(C)COC(=O)NCCN | CC(C)CO[C]=O + [NH]CCN | 101.5
carboxy: NCCNC(=O)OCC(=O)O | [NH]CCN + O=[C]OCC(=O)O | 104.7
nitro: NCCNC(=O)OC[N+](=O)[O-] | [NH]CCN + O=[C]OC[N+](=O)[O-] | 107.6
ethynyl: C#CCOC(=O)NCCN | C#CCO[C]=O + [NH]CCN | 102.0
methoxy: COCOC(=O)NCCN | COCO[C]=O + [NH]CCN | 100.6
fluoro: NCCNC(=O)OCF | [NH]CCN + O=[C]OCF | 103.7
tert-butyl: CC(C)(C)COC(=O)NCCN | CC(C)(C)CO[C]=O + [NH]CCN | 101.5
acetamido: CC(=O)NCOC(=O)NCCN | CC(=O)NCO[C]=O + [NH]CCN | 103.6
aminomethyl: NCCNC(=O)OCCN | [NH]CCN + NCCO[C]=O | 101.5
ethyl: CCCOC(=O)NCCN | CCCO[C]=O + [NH]CCN | 101.5
trifluoromethyl: NCCNC(=O)OCC(F)(F)F | [NH]CCN + O=[C]OCC(F)(F)F | 104.6
hydroxymethyl: NCCNC(=O)OCCO | [NH]CCN + O=[C]OCCO | 102.5
benzyl: NCCNC(=O)OCCc1ccccc1 | [NH]CCN + O=[C]OCCc1ccccc1 | 102.0